Computed vibrations (isolated molecules, harmonic)

CN(C)c1cnc(C(F)(F)F)cn1, C7H8F3N3

Frequencies (harmonic, cm-1): 33, 57, 85, 104, 129, 150, 169, 236, 270, 284, 405, 420, 437, 443, 500, 537, 585, 609, 617, 648, 752, 804, 831, 903, 967, 981, 1028, 1091, 1125, 1135, 1162, 1188, 1195, 1212, 1252, 1281, 1342, 1368, 1403, 1437, 1449, 1483, 1495, 1506, 1515, 1527, 1565, 1589, 1634, 3011, 3021, 3094, 3115, 3150, 3169, 3204, 3206
Zero-point energy: 4.210 eV
Entropy at 298.15 K (vibrations below 60 cm^-1 counted as 60): 460.8 J/(mol K)
Rotational constants (GHz): 2.222, 0.398, 0.360

COc1nnc2ncncc2c1[N+](=O)[O-], C7H5N5O3

Frequencies (harmonic, cm-1): 53, 71, 95, 120, 155, 183, 200, 202, 278, 348, 370, 418, 455, 466, 538, 545, 572, 648, 674, 719, 763, 777, 810, 832, 903, 936, 938, 1006, 1029, 1061, 1133, 1157, 1183, 1210, 1262, 1306, 1355, 1393, 1398, 1428, 1451, 1483, 1498, 1507, 1510, 1564, 1595, 1633, 1651, 3071, 3158, 3185, 3189, 3206
Zero-point energy: 3.638 eV
Entropy at 298.15 K (vibrations below 60 cm^-1 counted as 60): 455.1 J/(mol K)
Rotational constants (GHz): 1.010, 0.553, 0.372

c1cc(CO[C@@H]2OCCS2)c2cccnc2c1, C13H13NO2S

Frequencies (harmonic, cm-1): 30, 45, 49, 77, 127, 157, 179, 186, 273, 286, 316, 368, 429, 451, 471, 475, 510, 526, 562, 564, 583, 645, 675, 729, 733, 760, 770, 819, 825, 842, 903, 907, 928, 950, 972, 976, 996, 999, 1005, 1026, 1038, 1043, 1089, 1090, 1119, 1160, 1169, 1176, 1189, 1228, 1244, 1253, 1275, 1282, 1291, 1309, 1354, 1384, 1400, 1404, 1408, 1437, 1449, 1486, 1507, 1516, 1524, 1544, 1619, 1647, 1664, 3025, 3032, 3073, 3088, 3100, 3122, 3141, 3161, 3178, 3192, 3195, 3207, 3212
Zero-point energy: 6.518 eV
Entropy at 298.15 K (vibrations below 60 cm^-1 counted as 60): 497.3 J/(mol K)
Rotational constants (GHz): 0.897, 0.252, 0.206

C=CC/C=C(/O)CCC, C8H14O

Frequencies (harmonic, cm-1): 24, 38, 101, 117, 137, 194, 263, 297, 320, 379, 429, 444, 489, 546, 611, 636, 751, 819, 850, 884, 900, 920, 937, 959, 1024, 1053, 1056, 1096, 1111, 1133, 1202, 1223, 1251, 1292, 1301, 1325, 1348, 1366, 1380, 1417, 1443, 1451, 1477, 1496, 1500, 1508, 1514, 1691, 1741, 3021, 3033, 3045, 3054, 3069, 3084, 3106, 3114, 3118, 3122, 3143, 3155, 3241, 3823
Zero-point energy: 5.553 eV
Entropy at 298.15 K (vibrations below 60 cm^-1 counted as 60): 425.9 J/(mol K)
Rotational constants (GHz): 2.444, 0.911, 0.770